Proton affinities (computed, gas phase, 298.15 K, ±2 kJ/mol)

**C=C=CP(C)C**

ion formed	atom	proton affinity (kJ/mol)
C=C=C[PH+](C)C	P	953

**FC(F)(F)OBCCc1ccccc1**

ion formed	atom	proton affinity (kJ/mol)
FC(F)(F)[OH+]BCCc1ccccc1	O	738

**[N-]=[N+]=NC(=O)CC(=O)NCc1ccccc1**

ion formed	atom	proton affinity (kJ/mol)
[N-]=[N+]=NC(=O)CC(=[OH+])NCc1ccccc1	O	916

**NC=CC=CC(F)F**

ion formed	atom	proton affinity (kJ/mol)
[NH3+]C=CC=CC(F)F	N	861

**C#CCC=CC(=O)CC(F)(F)F**

ion formed	atom	proton affinity (kJ/mol)
C#CCC=CC(=[OH+])CC(F)(F)F	O	828

**CC(=O)NN(C(=O)O)N(C)C**

ion formed	atom	proton affinity (kJ/mol)
CC(=O)NN(C(=O)O)[NH+](C)C	N	923
CC(=[OH+])NN(C(=O)O)N(C)C	O	900
CC(=O)NN(C(O)=[OH+])N(C)C	O	884

**COc1csc(C#N)n1**

ion formed	atom	proton affinity (kJ/mol)
COc1csc(C#N)[nH+]1	N	857
COc1csc(C#[NH+])n1	N	796
C[OH+]c1csc(C#N)n1	O	726

**CCS(=O)(=O)O**

ion formed	atom	proton affinity (kJ/mol)
CCS(=O)(O)=[OH+]	O	771
CCS(=O)(=O)[OH2+]	O	712

**CC(=O)NN1CCN(C=O)CC1**

ion formed	atom	proton affinity (kJ/mol)
CC(=O)N[NH+]1CCN(C=O)CC1	N	913
CC(=[OH+])NN1CCN(C=O)CC1	O	912
CC(=O)NN1CCN(C=[OH+])CC1	O	903

**CC(C)C1C(=O)NC1Oc1ccccc1**

ion formed	atom	proton affinity (kJ/mol)
CC(C)C1C(=[OH+])NC1Oc1ccccc1	O	873
CC(C)C1C(=O)NC1[OH+]c1ccccc1	O	796

**CC(=O)C(O)C(F)(F)F**

ion formed	atom	proton affinity (kJ/mol)
CC(=[OH+])C(O)C(F)(F)F	O	786

**CCc1coc(Cl)n1**

ion formed	atom	proton affinity (kJ/mol)
CCc1coc(Cl)[nH+]1	N	884